## Calculated isomers (gas phase, 298.15 K)

### C7H9NO3 (±0.009 eV)

isomer,ΔH relative to the lowest isomer listed (eV)
CC(=O)O[C@@H]1CO[C@H](C#N)C1,0.000
CC(=O)O[C@@H]1CO[C@@H](C#N)C1,0.027

### C7H10O2 (±0.018 eV)

isomer,ΔH relative to the lowest isomer listed (eV)
C=CC[C@@H]1COC(=O)C1,0.000
C[C@@H]1C[C@@H]1/C=C/C(=O)O,0.327
CC(=O)C(=O)C1CCC1,0.688
CC(=O)OC1=C[C@@H](C)C1,0.741
C#CC/C(O)=C/CCO,1.978

### C5H10N2O4 (±0.02 eV)

isomer,ΔH relative to the lowest isomer listed (eV)
COC(=O)CNC(=O)OCN,0.000
CN(C)N(CC(=O)O)C(=O)O,0.791
CC(C)N[C@@H](C(=O)O)[N+](=O)[O-],3.028
CN(C)C[C@@H](C(=O)O)[N+](=O)[O-],3.506

### C12H15NO2 (±0.03 eV)

isomer,ΔH relative to the lowest isomer listed (eV)
CCc1c(C)cc(C(C)=O)cc1C(N)=O,0.000
O=C(N[C@@H]1CCCOC1)c1ccccc1,0.661
c1cnc2c(c1)CC[C@@H]1OCCC[C@H]1O2,1.200
NC(=O)c1ccccc1CCC[C@@H]1CO1,1.459
O/N=C/[C@@](O)(c1ccccc1)C1CCC1,3.304

### C2H4FNO2 (±0.007 eV)

isomer,ΔH relative to the lowest isomer listed (eV)
O/N=C(\O)CF,0.000
O/N=C(/O)CF,0.221

### C5H13NOSi (±0.008 eV)

isomer,ΔH relative to the lowest isomer listed (eV)
C/N=C(\C[SiH3])COC,0.000
C/N=C(/C[SiH3])COC,0.064

### C6H10O4S (±0.009 eV)

isomer,ΔH relative to the lowest isomer listed (eV)
C[S@@](=O)[C@@H](CC=O)CC(=O)O,0.000
C[S@@](=O)[C@H](CC=O)CC(=O)O,0.007

### C6H9N3O (±0.02 eV)

isomer,ΔH relative to the lowest isomer listed (eV)
Nc1ncc(CCO)cn1,0.000
CCOc1ncc(C)nn1,1.354
CNc1cnnc(OC)c1,1.568
NCn1cccc1/C=N/O,1.975
C1Cc2nonc2CCN1,2.480